Computed acidities (gas phase, 298.15 K, from a machine-learned potential, ±0.6 kcal/mol)

O=C(CC1CC1)OC(=O)C[N+](=O)[O-]

ion formed,atom,deprotonation enthalpy (kcal/mol)
O=C([CH-][N+](=O)[O-])OC(=O)CC1CC1,C,323.5
O=C([CH-]C1CC1)OC(=O)C[N+](=O)[O-],C,339.3

O=C(CCCO)OC(=O)CC1CO1

ion formed,atom,deprotonation enthalpy (kcal/mol)
O=C([CH-]C1CO1)OC(=O)CCCO,C,337.8
O=C([CH-]CCO)OC(=O)CC1CO1,C,345.1

O=C(CCCO)OC(=O)Cc1cccs1

ion formed,atom,deprotonation enthalpy (kcal/mol)
O=C([CH-]c1cccs1)OC(=O)CCCO,C,341.8
O=C([CH-]CCO)OC(=O)Cc1cccs1,C,344.1

O=C(CCCl)OC(=O)CC1CC1

ion formed,atom,deprotonation enthalpy (kcal/mol)
O=C([CH-]C1CC1)OC(=O)CCCl,C,346.5

O=C(CCF)OC(=O)CCCl

ion formed,atom,deprotonation enthalpy (kcal/mol)
O=C([CH-]CF)OC(=O)CCCl,C,338.6

O=C(CCF)OC(=O)C[N+](=O)[O-]

ion formed,atom,deprotonation enthalpy (kcal/mol)
O=C([CH-][N+](=O)[O-])OC(=O)CCF,C,319.7
O=C([CH-]CF)OC(=O)C[N+](=O)[O-],C,331.3

O=C(CCO)OC(=O)CCO

ion formed,atom,deprotonation enthalpy (kcal/mol)
O=C([CH-]CO)OC(=O)CCO,C,345.9

O=C(CCO)OC(=O)Cc1ccccc1

ion formed,atom,deprotonation enthalpy (kcal/mol)
O=C([CH-]c1ccccc1)OC(=O)CCO,C,337.1
O=C([CH-]CO)OC(=O)Cc1ccccc1,C,346.6
O=C(CC[O-])OC(=O)Cc1ccccc1,O,355.1